Calculated acidities (isolated molecules, 298.15 K, ±0.6 kcal/mol)

**Cc1nnc(C(F)(F)Nc2nccc3ccncc23)o1**

ion formed: atom; deprotonation enthalpy (kcal/mol)
Cc1nnc(C(F)(F)[N-]c2nccc3ccncc23)o1: N; 327.0

**CC(=O)COC(=O)NCN(C)C**

CC(=O)COC(=O)[N-]CN(C)C: N; 349.9
[CH2-]C(=O)COC(=O)NCN(C)C: C; 358.9
CC(=O)[CH-]OC(=O)NCN(C)C: C; 360.1